One bond to hydrogen stretched or pressed: calculated positions (Å) and forces (eV/Å, ±0.009); atoms in the order of the SMILES, hydrogens last

molecule,bond,relaxed length (Å),length (Å),"force on H, away from its neighbour (eV/Å)",energy above the relaxed shape (eV)
COCC/C(=N\CCCl)OC,C8–H22,1.086,1.413,-4.536,1.005

COCC/C(=N\CCCl)OC

25
positions, forces
C -0.432 3.204 -1.044 0.019 0.013 0.002
O -0.557 1.823 -0.798 0.003 -0.005 -0.020
C -1.191 1.573 0.437 -0.013 0.016 0.023
C -1.248 0.072 0.647 -0.015 -0.006 0.027
C 0.124 -0.520 0.813 0.025 -0.017 -0.034
N 0.873 -1.109 -0.021 -0.040 0.084 0.008
C 0.432 -1.297 -1.384 0.320 -0.238 0.168
C 0.161 -2.760 -1.658 2.769 -2.246 1.325
Cl -1.289 -3.329 -0.775 0.207 0.027 -0.069
O 0.548 -0.325 2.081 0.001 0.006 0.005
C 1.859 -0.798 2.373 0.010 -0.006 0.011
H -1.413 3.688 -1.082 -0.004 0.004 0.001
H 0.168 3.690 -0.269 -0.010 -0.008 -0.008
H 0.062 3.321 -2.005 -0.007 -0.006 0.009
H -0.634 2.050 1.252 -0.007 -0.006 -0.011
H -2.206 1.988 0.429 0.016 -0.006 0.000
H -1.774 -0.396 -0.180 -0.001 -0.001 -0.001
H -1.806 -0.133 1.560 0.001 0.003 -0.005
H -0.434 -0.696 -1.664 -0.058 -0.054 -0.014
H 1.254 -1.000 -2.040 -0.007 -0.003 0.002
H -0.032 -2.933 -2.712 0.187 -0.193 0.055
H 1.237 -3.565 -1.222 -3.389 2.638 -1.464
H 2.034 -0.545 3.414 -0.005 0.004 -0.005
H 1.918 -1.873 2.223 0.003 0.002 -0.005
H 2.592 -0.316 1.729 -0.008 -0.004 0.002